Bond lengths and angles (calculated, gas phase, atoms numbered as in the SMILES, hydrogens last)

c1nc2c(c3c1COCC3)CCCCCC2:

bond: length (Å)
C1:N2: 1.330
N2:C3: 1.342
C3:C4: 1.401
C4:C5: 1.401
C5:C6: 1.392
C6-C7: 1.507
C7-O8: 1.411
O8-C9: 1.415
C9-C10: 1.518
C4-C11: 1.503
C11-C12: 1.534
C12-C13: 1.526
C13-C14: 1.536
C14-C15: 1.529
C15-C16: 1.532
C6:C1: 1.389
C16-C3: 1.508
C10-C5: 1.508

angle: value (degrees)
N2-C1-C6: 124.0
C1-N2-C3: 118.1
N2-C3-C4: 122.6
N2-C3-C16: 114.4
C4-C3-C16: 123.0
C3-C4-C5: 118.4
C3-C4-C11: 120.8
C5-C4-C11: 120.7
C4-C5-C6: 118.7
C4-C5-C10: 122.3
C6-C5-C10: 119.0
C5-C6-C7: 121.2
C5-C6-C1: 118.2
C7-C6-C1: 120.6

C=C[C@@H](OC)O/C=C/Br:

bond: length (Å)
C1=C2: 1.330
C2-C3: 1.498
C3-O4: 1.384
O4-C5: 1.420
C3-O6: 1.431
O6-C7: 1.363
C7=C8: 1.329
C8-Br9: 1.879

angle: value (degrees)
C1-C2-C3: 124.2
C2-C3-O4: 109.9
C2-C3-O6: 110.9
O4-C3-O6: 111.8
C3-O4-C5: 112.8
C3-O6-C7: 114.3
O6-C7-C8: 119.9
C7-C8-Br9: 120.7

C#C[C@@H]1CCCCCCO1:

bond: length (Å)
C1#C2: 1.206
C2-C3: 1.473
C3-C4: 1.527
C4-C5: 1.525
C5-C6: 1.533
C6-C7: 1.537
C7-C8: 1.529
C8-C9: 1.517
C9-O10: 1.425
O10-C3: 1.416

angle: value (degrees)
C1-C2-C3: 178.3
C2-C3-C4: 110.2
C2-C3-O10: 111.3
C4-C3-O10: 113.7
C3-C4-C5: 114.8
C4-C5-C6: 116.9
C5-C6-C7: 114.9
C6-C7-C8: 114.6
C7-C8-C9: 116.1
C8-C9-O10: 110.6
C9-O10-C3: 115.6

C[S@@](=O)[C@H](O)CC(=O)CCCO:

bond: length (Å)
C1-S2: 1.788
S2=O3: 1.499
S2-C4: 1.897
C4-O5: 1.387
C4-C6: 1.524
C6-C7: 1.518
C7=O8: 1.221
C7-C9: 1.501
C9-C10: 1.520
C10-C11: 1.524
C11-O12: 1.415

angle: value (degrees)
C1-S2-O3: 106.5
C1-S2-C4: 98.6
O3-S2-C4: 105.7
S2-C4-O5: 114.6
S2-C4-C6: 106.1
O5-C4-C6: 113.7
C4-C6-C7: 111.7
C6-C7-O8: 119.6
C6-C7-C9: 117.8
O8-C7-C9: 122.5
C7-C9-C10: 114.2
C9-C10-C11: 112.8
C10-C11-O12: 112.4

F[C@@H]1CO[C@@H]2C[C@H]12:

bond: length (Å)
F1-C2: 1.393
C2-C3: 1.521
C3-O4: 1.425
O4-C5: 1.405
C5-C6: 1.489
C6-C7: 1.514
C7-C2: 1.508
C7-C5: 1.502

angle: value (degrees)
F1-C2-C3: 110.4
F1-C2-C7: 112.0
C3-C2-C7: 103.3
C2-C3-O4: 106.9
C3-O4-C5: 107.8
O4-C5-C6: 114.9
O4-C5-C7: 109.0
C6-C5-C7: 60.8
C5-C6-C7: 60.0
C6-C7-C2: 116.2
C6-C7-C5: 59.2
C2-C7-C5: 105.5